Distorted molecules, computed positions (Å) and forces (eV/Å, ±0.009). Atoms in the order of the SMILES, hydrogens last

O=C1N[C@@H](C(F)F)[C@H]1[C@H]1CO1

Energy above the relaxed shape: 0.71 eV

atom x y z Fx Fy Fz
O1 -0.49 -0.64 -2.77 0.00 -0.01 0.00
C2 -0.66 -0.67 -1.58 0.00 0.03 -0.01
N3 -1.04 -1.65 -0.70 0.11 -0.02 -0.01
C4 -0.89 -0.84 0.50 -0.72 0.24 0.34
C5 0.19 -1.32 1.45 -6.65 2.67 3.94
F6 -0.25 -2.45 2.07 -0.71 -0.55 0.62
F7 1.18 -1.62 0.86 8.60 -2.58 -5.14
C8 -0.53 0.36 -0.43 -0.02 -0.04 0.00
C9 0.80 1.02 -0.26 -0.04 0.02 0.00
C10 0.93 2.47 -0.34 0.03 -0.03 0.01
O11 0.92 1.81 0.93 0.01 0.01 0.00
H12 -1.20 -2.63 -0.83 -0.03 -0.02 -0.01
H13 -1.80 -0.71 1.07 -0.06 0.04 -0.10
H14 0.44 -0.58 2.20 -0.54 0.23 0.40
H15 -1.33 1.10 -0.45 0.01 0.00 0.00
H16 1.67 0.42 -0.48 0.03 0.01 -0.01
H17 0.05 3.07 -0.55 -0.02 0.00 -0.01
H18 1.88 2.90 -0.62 0.01 0.01 0.00

NC(=O)[C@@H]1O[C@H]1c1cccs1

Energy above the relaxed shape: 5.12 eV

atom x y z Fx Fy Fz
N1 -1.54 2.30 -2.22 5.12 10.26 2.23
C2 -0.33 2.27 -1.55 0.24 8.59 2.72
O3 0.27 3.52 -1.11 -2.78 -7.34 -2.67
C4 0.09 0.96 -1.00 6.64 5.44 -3.86
O5 -0.57 -0.15 -1.49 -0.38 -2.86 -6.48
C6 -0.62 0.13 -0.25 -4.64 -0.26 10.37
C7 0.04 -0.70 0.73 -0.90 -0.93 1.67
C8 0.83 -1.74 0.51 3.36 -1.21 -3.18
C9 1.24 -2.33 1.72 5.27 -5.95 -1.95
C10 0.67 -1.95 2.85 1.07 -0.86 -1.49
S11 -0.32 -0.79 2.41 -4.54 5.24 0.49
H12 -1.72 1.45 -2.31 -4.00 -8.69 -2.40
H13 -1.89 3.27 -2.53 0.54 -2.97 0.57
H14 1.23 0.95 -0.96 -1.40 -0.36 -0.11
H15 -1.53 0.55 0.22 -0.22 -0.22 -0.70
H16 1.27 -1.93 -0.57 -0.97 0.06 2.63
H17 2.11 -3.26 1.70 -2.65 2.73 0.00
H18 0.73 -2.38 3.78 0.23 -0.65 2.17

C#CCCOC(=S)CBr

Energy above the relaxed shape: 0.12 eV

atom x y z Fx Fy Fz
C1 -1.83 1.35 3.28 -0.20 -0.07 0.53
C2 -1.34 1.32 2.17 -0.31 0.12 0.23
C3 -0.80 1.27 0.81 0.27 -0.17 0.10
C4 -0.27 -0.15 0.55 -0.73 0.47 0.09
O5 0.24 -0.12 -0.79 0.20 -0.04 0.32
C6 0.83 -1.22 -1.21 -0.42 -1.04 -0.35
S7 0.89 -2.67 -0.43 0.11 0.67 -0.25
C8 1.36 -1.03 -2.61 -0.90 1.46 0.30
Br9 2.99 -0.04 -2.45 0.66 0.46 -0.04
H10 -2.26 1.36 4.27 0.39 0.02 -0.83
H11 -1.59 1.53 0.08 0.49 -0.08 0.28
H12 0.04 1.97 0.73 -0.39 -0.07 -0.16
H13 0.51 -0.43 1.25 0.15 0.05 -0.05
H14 -1.07 -0.88 0.62 0.11 0.01 -0.10
H15 1.62 -1.93 -3.05 0.11 -1.19 -0.60
H16 0.67 -0.40 -3.23 0.48 -0.62 0.53

FC(F)CC[C@@H](Br)[C@@H]1CO1

Energy above the relaxed shape: 0.86 eV

atom x y z Fx Fy Fz
F1 0.82 1.17 -3.86 -0.38 -0.48 -0.59
C2 -0.07 0.87 -2.89 -0.17 0.17 2.06
F3 -0.90 -0.17 -3.19 0.15 0.16 -1.13
C4 0.64 0.49 -1.63 1.32 3.13 0.77
C5 -0.31 0.29 -0.47 2.23 -2.14 -0.17
C6 0.42 -0.07 0.81 -1.19 0.91 2.00
Br7 1.33 1.55 1.60 -0.03 -0.50 -0.47
C8 -0.62 -0.44 1.94 1.66 -0.75 -1.40
C9 -0.16 -1.42 2.98 -0.63 -0.24 -2.43
O10 -1.05 -1.78 1.71 0.63 0.50 2.25
H11 -0.69 1.75 -2.68 -0.14 0.00 -0.59
H12 1.29 -0.34 -1.81 0.25 -0.50 0.01
H13 1.30 1.43 -1.36 -0.92 -1.78 -0.58
H14 -0.98 1.07 -0.33 -1.11 1.73 0.34
H15 -0.87 -0.59 -0.68 -0.77 -0.80 -0.19
H16 1.19 -0.86 0.72 -0.45 0.50 -0.05
H17 -1.41 0.31 2.11 0.62 -0.49 0.14
H18 -0.67 -1.44 3.93 0.00 -0.26 -0.29
H19 0.84 -1.92 2.85 -1.07 0.84 0.31

COc1ccc(/C=N/OC(C)=O)cc1

Energy above the relaxed shape: 2.19 eV

atom x y z Fx Fy Fz
C1 3.51 3.57 0.59 -2.02 -2.50 0.06
O2 2.16 3.07 1.05 3.50 6.92 2.64
C3 1.66 2.00 0.64 -2.34 -0.92 -0.86
C4 0.33 1.77 1.07 -0.47 -1.91 -0.99
C5 -0.30 0.65 0.55 -0.89 1.12 2.23
C6 0.28 -0.21 -0.35 -1.29 -2.80 -1.19
C7 -0.35 -1.49 -0.90 0.30 3.23 2.03
N8 -1.51 -1.74 -0.42 -0.08 -0.47 -0.43
O9 -1.90 -2.90 -1.06 -1.70 -3.19 -1.28
C10 -3.24 -3.53 -0.77 3.34 5.93 2.20
C11 -3.89 -2.60 0.21 -1.47 -1.70 1.81
O12 -3.52 -4.54 -1.21 -0.61 -2.68 -1.48
C13 1.50 0.08 -0.77 5.89 1.35 -1.90
C14 2.25 1.28 -0.29 1.15 -4.77 -3.79
H15 4.15 2.75 0.87 0.70 0.17 -0.06
H16 3.74 4.48 1.11 -0.26 0.46 0.40
H17 3.48 3.68 -0.49 0.02 0.21 -0.03
H18 -0.23 2.42 1.73 0.45 0.11 0.12
H19 -1.23 0.36 1.01 -0.51 0.09 -0.29
H20 0.18 -2.07 -1.63 0.01 -0.31 -0.23
H21 -3.33 -2.64 1.21 -0.51 0.23 -1.46
H22 -4.07 -1.58 -0.08 0.44 0.04 -0.28
H23 -4.86 -3.08 0.40 0.09 0.38 0.14
H24 2.10 -0.60 -1.52 -1.49 1.30 1.44
H25 3.30 1.47 -0.76 -2.26 -0.27 1.18

O=C(CCCF)OO

Energy above the relaxed shape: 5.43 eV

atom x y z Fx Fy Fz
O1 -1.63 0.07 0.84 0.90 0.64 -2.73
C2 -0.93 0.85 0.04 -1.09 -16.00 2.34
C3 0.13 0.30 -0.95 -2.20 5.14 -0.87
C4 0.62 -1.04 -0.67 -2.64 -1.65 1.41
C5 1.30 -1.26 0.66 1.22 0.49 -2.17
F6 2.45 -0.46 0.69 -0.29 -0.31 0.64
O7 -0.99 1.94 0.35 11.73 8.20 -7.86
O8 -1.82 2.48 0.95 -12.55 3.59 10.77
H9 -0.59 0.63 -2.01 2.90 -1.54 2.46
H10 1.01 0.98 -0.76 -0.90 0.02 -1.07
H11 -0.25 -1.67 -0.56 -0.77 -0.51 0.09
H12 1.02 -1.42 -1.52 2.16 -1.06 -2.15
H13 0.58 -1.00 1.36 -0.87 1.11 1.91
H14 1.54 -2.29 0.86 0.47 -0.37 -0.33
H15 -2.33 1.64 1.58 1.91 2.22 -2.44

C/C(=C/C(N)=O)C1CCC1

Energy above the relaxed shape: 0.38 eV

atom x y z Fx Fy Fz
C1 0.19 1.62 -1.45 -1.25 -1.23 0.07
C2 -0.23 0.75 -0.27 -0.23 1.31 0.38
C3 -0.80 1.34 0.81 -0.04 1.20 -0.67
C4 -1.24 0.71 2.07 1.68 -2.44 -1.27
N5 -1.95 1.48 2.89 -1.86 2.06 0.73
O6 -0.90 -0.45 2.36 -0.66 1.20 0.16
C7 0.07 -0.69 -0.36 -1.27 -0.61 1.83
C8 0.33 -1.42 -1.65 0.15 0.55 -1.99
C9 1.38 -2.27 -0.92 0.17 1.58 -0.67
C10 1.43 -1.14 0.16 1.39 -0.27 -1.26
H11 1.23 1.47 -1.67 0.52 0.09 -0.11
H12 -0.40 1.27 -2.32 0.36 0.29 0.22
H13 -0.04 2.65 -1.27 0.07 0.49 0.08
H14 -0.96 2.44 0.77 0.20 -0.84 -0.03
H15 -2.38 2.37 2.54 0.79 -1.62 0.60
H16 -2.38 1.02 3.68 0.22 0.26 -0.31
H17 -0.68 -1.24 0.27 0.51 0.36 -0.63
H18 0.83 -0.73 -2.39 -0.36 -0.73 0.68
H19 -0.51 -1.90 -2.19 0.45 0.22 0.48
H20 0.89 -3.13 -0.55 -0.27 -1.25 0.65
H21 2.26 -2.50 -1.50 0.20 -0.22 0.22
H22 2.23 -0.40 -0.10 -0.57 -0.53 0.21
H23 1.56 -1.47 1.17 -0.20 0.14 0.61

CO[C@@H]1CN1

Energy above the relaxed shape: 2.66 eV

atom x y z Fx Fy Fz
C1 -0.33 -0.35 -1.77 -1.29 -3.28 -3.55
O2 0.51 -0.58 -0.81 4.40 0.55 7.33
C3 0.51 0.48 0.45 -3.94 -3.43 -2.98
C4 0.41 -0.22 1.76 0.52 0.42 -2.05
N5 -0.84 0.07 0.97 0.55 0.57 2.66
H6 -0.05 0.55 -2.09 -0.08 4.38 -2.44
H7 -1.41 -0.47 -1.61 0.12 -0.06 0.31
H8 0.08 -1.09 -2.58 -1.46 1.18 1.04
H9 0.40 1.55 0.30 1.40 -0.07 -0.51
H10 0.61 -1.28 1.75 0.56 -0.02 0.25
H11 0.84 0.46 2.48 -0.67 -0.48 0.76
H12 -1.27 0.80 1.56 -0.10 0.26 -0.82